## Effects of one substituent (computed, gas phase, 298.15 K, ±0.02 eV)

### Bond dissociation enthalpy

substituent: molecule, product, bond dissociation enthalpy (eV)
ethyl: CCCNc1cccc(Br)c1, CCC[N]c1cccc(Br)c1 + [H], 3.852
amino: NCNc1cccc(Br)c1, NC[N]c1cccc(Br)c1 + [H], 3.880
acetamido: CC(=O)NCNc1cccc(Br)c1, CC(=O)NC[N]c1cccc(Br)c1 + [H], 3.960
tert-butyl: CC(C)(C)CNc1cccc(Br)c1, CC(C)(C)C[N]c1cccc(Br)c1 + [H], 3.804
hydroxy: OCNc1cccc(Br)c1, OC[N]c1cccc(Br)c1 + [H], 3.920
cyano: N#CCNc1cccc(Br)c1, N#CC[N]c1cccc(Br)c1 + [H], 3.893
fluoro: FCNc1cccc(Br)c1, FC[N]c1cccc(Br)c1 + [H], 4.020
methoxy: COCNc1cccc(Br)c1, COC[N]c1cccc(Br)c1 + [H], 3.946
benzyl: Brc1cccc(NCCc2ccccc2)c1, Brc1cccc([N]CCc2ccccc2)c1 + [H], 3.857
acetoxy: CC(=O)OCNc1cccc(Br)c1, CC(=O)OC[N]c1cccc(Br)c1 + [H], 4.046
phenyl: Brc1cccc(NCc2ccccc2)c1, Brc1cccc([N]Cc2ccccc2)c1 + [H], 3.917
chloro: ClCNc1cccc(Br)c1, ClC[N]c1cccc(Br)c1 + [H], 4.025
methylsulfonyl: CS(=O)(=O)CNc1cccc(Br)c1, CS(=O)(=O)C[N]c1cccc(Br)c1 + [H], 3.890
vinyl: C=CCNc1cccc(Br)c1, C=CC[N]c1cccc(Br)c1 + [H], 3.902
aminomethyl: NCCNc1cccc(Br)c1, NCC[N]c1cccc(Br)c1 + [H], 3.907
hydroxymethyl: OCCNc1cccc(Br)c1, OCC[N]c1cccc(Br)c1 + [H], 3.818
dimethylamino: CN(C)CNc1cccc(Br)c1, CN(C)C[N]c1cccc(Br)c1 + [H], 3.879
methyl: CCNc1cccc(Br)c1, CC[N]c1cccc(Br)c1 + [H], 3.866
isopropyl: CC(C)CNc1cccc(Br)c1, CC(C)C[N]c1cccc(Br)c1 + [H], 3.846
carbamoyl: NC(=O)CNc1cccc(Br)c1, NC(=O)C[N]c1cccc(Br)c1 + [H], 3.830

methylsulfonyl: COCN(C)C(=O)CS(C)(=O)=O, [CH2]OC + C[N]C(=O)CS(C)(=O)=O, 3.959
methylsulfinyl: COCN(C)C(=O)CS(C)=O, [CH2]OC + C[N]C(=O)CS(C)=O, 3.933
bromo: COCN(C)C(=O)CBr, [CH2]OC + C[N]C(=O)CBr, 3.915
aminomethyl: COCN(C)C(=O)CCN, [CH2]OC + C[N]C(=O)CCN, 3.936
dimethylamino: COCN(C)C(=O)CN(C)C, [CH2]OC + C[N]C(=O)CN(C)C, 3.931
cyclopropyl: COCN(C)C(=O)CC1CC1, [CH2]OC + C[N]C(=O)CC1CC1, 3.897
4-methoxyphenyl: COCN(C)C(=O)Cc1ccc(OC)cc1, [CH2]OC + C[N]C(=O)Cc1ccc(OC)cc1, 3.921
tert-butyl: COCN(C)C(=O)CC(C)(C)C, [CH2]OC + C[N]C(=O)CC(C)(C)C, 3.896
hydroxy: COCN(C)C(=O)CO, [CH2]OC + C[N]C(=O)CO, 3.972
ethyl: CCCC(=O)N(C)COC, CCCC(=O)[N]C + [CH2]OC, 3.915
acetyl: COCN(C)C(=O)CC(C)=O, [CH2]OC + C[N]C(=O)CC(C)=O, 4.004
methylthio: COCN(C)C(=O)CSC, [CH2]OC + C[N]C(=O)CSC, 3.926
acetamido: COCN(C)C(=O)CNC(C)=O, [CH2]OC + C[N]C(=O)CNC(C)=O, 3.972
mercapto: COCN(C)C(=O)CS, [CH2]OC + C[N]C(=O)CS, 3.907
methyl: CCC(=O)N(C)COC, CCC(=O)[N]C + [CH2]OC, 3.907
H: COCN(C)C(C)=O, [CH2]OC + C[N]C(C)=O, 3.905
nitro: COCN(C)C(=O)C[N+](=O)[O-], [CH2]OC + C[N]C(=O)C[N+](=O)[O-], 3.942
amino: COCN(C)C(=O)CN, [CH2]OC + C[N]C(=O)CN, 3.884
methoxycarbonyl: COCN(C)C(=O)CC(=O)OC, [CH2]OC + C[N]C(=O)CC(=O)OC, 3.954
methoxy: COCC(=O)N(C)COC, C[N]C(=O)COC + [CH2]OC, 3.916

### Proton affinity

substituent: molecule, product, proton affinity (eV)
H: CC(CF)CC=O, CC(CF)CC=[OH+], 8.511
phenoxy: O=CCC(CF)COc1ccccc1, [OH+]=CCC(CF)COc1ccccc1, 8.992
2-hydroxyethyl: O=CCC(CF)CCCO, OCCCC(CF)CC=[OH+], 9.130
trifluoromethyl: O=CCC(CF)CC(F)(F)F, [OH+]=CCC(CF)CC(F)(F)F, 8.338
chloromethyl: O=CCC(CF)CCCl, [OH+]=CCC(CF)CCCl, 8.382
difluoromethyl: O=CCC(CF)CC(F)F, [OH+]=CCC(CF)CC(F)F, 8.470